Computed heats of reaction (isolated molecules, 298.15 K, from a machine-learned potential, ±3 kJ/mol)

| reaction | reaction enthalpy (kJ/mol) |
| --- | --- |
| O=CNCc1cnns1 + OO ⇌ O=C(O)NCc1cnns1 + O | -350 |
| O=CNCc1cnns1 + ClCl ⇌ O=CNC(Cl)c1cnns1 + Cl | -110 |
| O=CNCc1cnns1 + O[N+](=O)[O-] ⇌ O=CNCc1snnc1[N+](=O)[O-] + O | -103 |
| O=CNCc1cnns1 + ClCl ⇌ O=CNCc1snnc1Cl + Cl | -115 |
| O=CNCc1cnns1 + C ⇌ CNC=O + Cc1cnns1 | 11 |
| O=CNCc1cnns1 + O ⇌ NCc1cnns1 + O=CO | 28 |
| O=CNNc1nnc[nH]1 + O[N+](=O)[O-] ⇌ O=CNNc1nnc([N+](=O)[O-])[nH]1 + O | -93 |
| O=CNNc1nnc[nH]1 + O ⇌ NNc1nnc[nH]1 + O=CO | 13 |
| O=CNNc1nnc[nH]1 + ClCl ⇌ O=CNNc1nnc(Cl)[nH]1 + Cl | -108 |
| O=CNNc1nnc[nH]1 + OO ⇌ O=C(O)NNc1nnc[nH]1 + O | -343 |
| O=CNNc1nnon1 + OO ⇌ O=C(O)NNc1nnon1 + O | -351 |
| O=CNNc1nnon1 + O ⇌ NNc1nnon1 + O=CO | 5 |
| O=CNc1nnc(Br)[nH]1 + O ⇌ Nc1nnc(Br)[nH]1 + O=CO | 23 |
| O=CNc1nnc(Br)[nH]1 + OO ⇌ O=C(O)Nc1nnc(Br)[nH]1 + O | -348 |
| O=CNc1nnc(Br)[nH]1 + Cl ⇌ O=CNc1nnc(Cl)[nH]1 + Br | 4 |
| O=CNc1nnno1 + OO ⇌ O=C(O)Nc1nnno1 + O | -346 |
| O=CNc1nnno1 + O ⇌ Nc1nnno1 + O=CO | -12 |
| O=COB(O)c1nc(Cl)ns1 + OO ⇌ O=C(O)OB(O)c1nc(Cl)ns1 + O | -344 |
| O=COC1CCCC1 + ClCl ⇌ O=COC1CCC(Cl)C1 + Cl | -131 |
| O=COC1CCCC1 + O ⇌ O=CO + OC1CCCC1 | 19 |
| O=COC1CCCC1 + OO ⇌ O=C(O)OC1CCCC1 + O | -342 |
| O=COC1CCCC1 + ClCl ⇌ O=COC1(Cl)CCCC1 + Cl | -123 |
| O=COC1NC(F)NC1C(F)F + OO ⇌ O=C(O)OC1NC(F)NC1C(F)F + O | -331 |
| O=COC1NC(F)NC1C(F)F + ClCl ⇌ O=COC1NC(F)NC1(Cl)C(F)F + Cl | -106 |
| O=COC1NC(F)NC1C(F)F + O ⇌ O=CO + OC1NC(F)NC1C(F)F | 9 |
| O=COC1NC(F)NC1C(F)F + C ⇌ CC1NC(F)NC1OC=O + FCF | 37 |
| O=COC1NC(F)NC1C(F)F + ClCl ⇌ O=COC1NC(F)(Cl)NC1C(F)F + Cl | -110 |
| O=CONC1CCSC1 + ClCl ⇌ O=CONC1CSCC1Cl + Cl | -125 |
| O=CONC1CCSC1 + OO ⇌ O=C(O)ONC1CCSC1 + O | -339 |
| O=CONC1CCSC1 + OO ⇌ O=CONC1CCS(=O)C1 + O | -218 |
| O=CONC1CCSC1 + ClCl ⇌ O=CONC1CSC(Cl)C1 + Cl | -123 |
| O=COc1c[nH]cn1 + O[N+](=O)[O-] ⇌ O=COc1nc[nH]c1[N+](=O)[O-] + O | -105 |
| O=COc1c[nH]cn1 + ClCl ⇌ O=COc1nc[nH]c1Cl + Cl | -97 |
| O=COc1c[nH]cn1 + OO ⇌ O=C(O)Oc1c[nH]cn1 + O | -337 |
| O=COc1c[nH]cn1 + O ⇌ O=CO + Oc1c[nH]cn1 | -10 |
| O=COc1c[nH]cn1 + O[N+](=O)[O-] ⇌ O=COc1c[nH]c([N+](=O)[O-])n1 + O | -106 |
| O=COc1c[nH]cn1 + ClCl ⇌ O=COc1c[nH]c(Cl)n1 + Cl | -112 |
| O=COc1ccon1 + OO ⇌ O=C(O)Oc1ccon1 + O | -338 |
| O=COc1ccon1 + ClCl ⇌ O=COc1nocc1Cl + Cl | -96 |
| O=COc1ccon1 + O ⇌ O=CO + Oc1ccon1 | -26 |
| O=COc1ccon1 + ClCl ⇌ O=COc1cc(Cl)on1 + Cl | -108 |
| O=COc1ccon1 + O[N+](=O)[O-] ⇌ O=COc1nocc1[N+](=O)[O-] + O | -90 |
| O=COc1ccon1 + O[N+](=O)[O-] ⇌ O=COc1cc([N+](=O)[O-])on1 + O | -83 |
| O=CSc1ccn[nH]1 + O[N+](=O)[O-] ⇌ O=CSc1cc([N+](=O)[O-])n[nH]1 + O | -107 |
| O=CSc1ccn[nH]1 + ClCl ⇌ O=CSc1[nH]ncc1Cl + Cl | -108 |
| O=CSc1ccn[nH]1 + O[N+](=O)[O-] ⇌ O=CSc1[nH]ncc1[N+](=O)[O-] + O | -117 |
| O=CSc1ccn[nH]1 + OO ⇌ O=C(O)Sc1ccn[nH]1 + O | -346 |
| O=CSc1ccn[nH]1 + ClCl ⇌ O=CSc1cc(Cl)n[nH]1 + Cl | -114 |
| O=CSc1ccn[nH]1 + OO ⇌ O=CS(=O)c1ccn[nH]1 + O | -154 |